Windmill cut from lithium fluoride, Li18F18, computed

Root-mean-square spreads of the atoms along three axes (Å): as cut 3.4 × 2.7 × 1.0, relaxed 3.1 × 1.9 × 1.2

Energy released: 17.1 eV, ±2%